Computed geometry (gas phase, Å, at the energy minimum)

12
C5H5NS
C 1.341 -0.188 -1.252
N 1.870 -2.048 -2.968
H -1.209 1.567 2.088
C -1.051 0.754 1.395
C -0.010 0.784 0.544
H -2.941 -0.030 2.459
H -0.364 -1.115 -0.465
H 0.651 1.641 0.581
S -2.215 -0.550 1.467
C 1.623 -1.220 -2.195
H 2.018 0.655 -1.239
C 0.288 -0.250 -0.416

Structure: N#C/C=C/C=C\S

35
C15H16N2O2
C 1.926 0.541 -0.274
C -1.880 0.086 -3.545
C 4.576 -0.526 3.457
H 5.573 -0.631 3.867
C 2.200 -0.645 3.741
H 1.312 -0.830 4.331
N 4.501 -0.158 2.197
C -1.735 0.214 0.161
H 4.065 0.560 -0.246
C 0.732 0.302 0.459
C -2.830 0.507 -0.859
H -2.488 -1.952 -3.283
N -0.464 0.503 -0.245
H 1.850 0.851 -1.309
C 3.153 0.384 0.306
O -2.015 -0.265 1.246
H -1.069 -0.100 -4.245
H -2.779 0.349 -4.115
H -1.224 -1.429 -2.179
H -2.149 2.509 -1.374
H -4.165 -0.606 -2.114
C 3.453 -0.780 4.275
H -0.376 0.820 -1.202
H -3.413 1.851 -2.429
C -2.153 -1.120 -2.663
C -2.506 1.605 -1.865
C 3.258 -0.019 1.659
H 3.596 -1.075 5.304
C 0.801 -0.091 1.775
H -3.347 -1.592 -0.908
H -0.100 -0.278 2.335
C 2.067 -0.252 2.389
O -1.482 1.216 -2.773
C -3.207 -0.776 -1.615
H -3.684 0.826 -0.260

Structure: O=C(Nc1ccc2ncccc2c1)[C@@H]1CCCOC1

25
C8H15NO
N -0.815 -1.794 0.157
H 1.159 -1.333 -0.238
C -0.560 0.328 -1.639
C 0.317 -0.896 0.307
H -0.681 1.035 0.351
H -1.720 -1.272 2.010
H 0.020 -0.329 -2.316
C 0.034 0.489 -0.263
H 1.297 4.780 -0.259
H 1.983 0.827 -1.106
C -1.959 -1.357 0.939
H -1.277 -3.815 0.379
H 2.017 3.605 0.972
H 0.394 -3.478 -0.086
O -1.562 0.879 -2.024
H -0.129 -3.210 1.590
H 0.573 2.925 -1.641
H 1.863 1.237 0.598
H -2.765 -2.079 0.824
H 0.630 -0.798 1.361
C 1.337 1.298 -0.357
C 1.105 2.733 -0.715
C -0.436 -3.143 0.535
H -2.320 -0.394 0.583
C 1.493 3.761 0.038

Structure: C=CC[C@@H](C=O)CN(C)C